Calculated positions (Å) and forces (eV/Å, ±0.009), distorted molecules. Atoms in the order of the SMILES, hydrogens last

**CS/C=C/[C@@H](O)C(C)(C)C**

Energy above the relaxed shape: 1.584 eV

{"atoms": ["C", "S", "C", "C", "C", "O", "C", "C", "C", "C", "H", "H", "H", "H", "H", "H", "H", "H", "H", "H", "H", "H", "H", "H", "H", "H"],
 "positions": [[2.712, 0.322, -3.591], [2.679, 1.289, -2.072], [1.75, 0.209, -1.058], [1.009, 0.616, -0.023], [0.338, -0.343, 0.912], [0.592, -0.2, 2.251], [-1.185, -0.163, 1.018], [-1.803, -0.406, -0.356], [-1.724, -1.201, 2.003], [-1.546, 1.236, 1.509], [1.716, 0.231, -4.017], [3.134, -0.664, -3.406], [3.353, 0.854, -4.289], [1.85, -0.85, -1.282], [0.914, 1.673, 0.196], [0.519, -1.363, 0.55], [1.836, -0.203, 2.145], [-2.889, -0.337, -0.292], [-1.552, -1.401, -0.73], [-1.458, 0.328, -1.084], [-1.454, -2.211, 1.688], [-1.325, -1.036, 3.001], [-2.812, -1.141, 2.047], [-1.06, 1.451, 2.46], [-2.625, 1.308, 1.651], [-1.257, 2.003, 0.789]],
 "forces": [[-0.01, -0.022, -0.007], [-0.057, -0.018, 0.018], [0.047, -0.039, -0.015], [0.194, 0.097, 0.473], [-2.456, -0.136, -1.111], [8.783, 0.202, 0.72], [-0.828, -0.151, -1.312], [-0.284, 0.05, 0.061], [-0.116, -0.028, 0.023], [-0.014, 0.049, 0.014], [0.001, 0.001, 0.004], [0.0, 0.005, -0.001], [0.01, 0.009, -0.007], [0.008, 0.007, 0.014], [0.001, 0.011, -0.018], [0.145, -0.073, 0.053], [-5.224, 0.096, 1.339], [-0.028, -0.013, -0.072], [0.011, -0.012, 0.003], [0.011, 0.007, -0.001], [0.01, -0.008, -0.002], [-0.124, -0.053, -0.042], [-0.006, 0.004, -0.039], [-0.067, 0.023, -0.054], [0.006, -0.013, -0.028], [-0.011, 0.004, -0.01]]}

**O=C[C@@H]1CC[C@H](c2ccco2)C1**

Energy above the relaxed shape: 8.871 eV

{"atoms": ["O", "C", "C", "C", "C", "C", "C", "C", "C", "C", "O", "C", "H", "H", "H", "H", "H", "H", "H", "H", "H", "H", "H", "H"],
 "positions": [[-2.298, -1.072, 1.455], [-0.978, -1.527, 1.776], [0.077, -1.67, 0.824], [1.17, -0.873, 1.1], [1.941, -0.67, -0.35], [0.46, -0.354, -1.147], [-0.298, 0.987, -0.887], [-1.22, 1.585, -0.466], [-1.162, 2.884, -0.165], [0.059, 3.087, -1.023], [0.729, 2.109, -1.28], [-0.569, -1.569, -0.74], [-0.72, -1.716, 2.956], [0.246, -2.948, 0.854], [0.741, 0.047, 1.736], [1.896, -1.586, 1.774], [2.647, 0.198, -0.477], [2.401, -1.663, -0.817], [0.6, -0.404, -2.172], [-2.093, 0.979, 0.143], [-1.777, 3.602, 0.167], [0.677, 4.094, -1.123], [-0.303, -2.546, -1.291], [-1.593, -1.221, -0.573]],
 "forces": [[7.621, -2.787, 2.141], [-8.033, 2.403, 2.147], [-5.061, -7.655, -3.735], [6.383, 1.139, 2.104], [-3.324, 0.623, -0.24], [-1.643, -0.843, 1.25], [14.869, -7.579, -6.127], [-15.223, -0.695, 9.043], [6.485, 2.324, -5.207], [-2.326, 9.785, 4.702], [0.482, -6.304, -1.334], [4.092, 1.335, 1.879], [-0.837, 0.527, -2.799], [0.084, 3.274, 0.277], [1.885, -1.345, -1.777], [-1.449, 2.364, -1.034], [-0.788, -0.992, 0.438], [-1.161, 2.027, 1.324], [0.541, 0.029, -2.074], [2.022, 1.005, -1.961], [-2.238, 2.028, 0.962], [-1.664, -1.873, -0.012], [-0.937, 1.771, 0.802], [0.219, -0.562, -0.769]]}